Isomers, computed (gas phase, 298.15 K)

C19H33NO3 (±0.3 kcal/mol)

| isomer | enthalpy above the lowest of these (kcal/mol) |
| --- | --- |
| CC[C@H]1CC[C@@H](C[C@H]2COC[C@]3(C(=O)O)CCCC[C@H]23)CNC1 | 2.5 |
| CC[C@H]1CC[C@H](C[C@H]2COC[C@@]3(C(=O)O)CCCC[C@H]23)CNC1 | 0.7 |
| CC[C@H]1CC[C@H](C[C@@H]2COC[C@]3(C(=O)O)CCCC[C@@H]23)CNC1 | 0.0 |
| CC[C@H]1CC[C@H](C[C@H]2COC[C@]3(C(=O)O)CCCC[C@H]23)CNC1 | 0.0 |

C7H7ClO (±0.19 kcal/mol)

| isomer | enthalpy above the lowest of these (kcal/mol) |
| --- | --- |
| C#CC(=C)CO/C=C/Cl | 0.5 |
| C#CC(=C)CO/C=C\Cl | 0.0 |

C6H7ClO4 (±0.2 kcal/mol)

| isomer | enthalpy above the lowest of these (kcal/mol) |
| --- | --- |
| O=C(O)[C@H]1COC(=O)[C@H]1CCl | 1.6 |
| O=C(O)[C@@H]1COC(=O)[C@H]1CCl | 0.0 |

C10H20O2Si (±0.6 kcal/mol)

| isomer | enthalpy above the lowest of these (kcal/mol) |
| --- | --- |
| C#CCCC(OC)(OC)[Si](C)(C)C | 71.1 |
| CC(=O)[C@H]1OCCC[C@@H]1[Si](C)(C)C | 11.6 |
| CC(=O)C[C@H](CC=O)C[Si](C)(C)C | 10.6 |
| C[Si](C)(C)[C@H]1CO[C@]2(O)CCC[C@H]12 | 2.7 |
| COC(=O)[C@H]1CC[C@@H]([Si](C)(C)C)C1 | 0.0 |

C19H28N2S (±0.9 kcal/mol)

| isomer | enthalpy above the lowest of these (kcal/mol) |
| --- | --- |
| c1ccc(N[C@H]2CC[C@]34CCCC[C@@H]3CSC[C@@H]4NC2)cc1 | 22.4 |
| N#C[C@H]1CCC[C@H](/N=C/[C@@H]2S[C@H]3CCC[C@H]3[C@@H]3CCC[C@H]32)C1 | 21.7 |
| c1cc2c(c(CN[C@H]3CN[C@@H]4SCCC[C@@H]4C3)c1)CCCC2 | 15.0 |
| NC[C@H]1CCc2ccc(S[C@H]3CC[C@@H]4CCCC[C@H]4C3)nc21 | 0.0 |

C7H13F3O4 (±0.6 kcal/mol)

| isomer | enthalpy above the lowest of these (kcal/mol) |
| --- | --- |
| COC(CCO)(COC(F)(F)F)OC | 6.6 |
| COC(CCCO)(OC)OC(F)(F)F | 0.0 |

C4H10O2 (±0.3 kcal/mol)

| isomer | enthalpy above the lowest of these (kcal/mol) |
| --- | --- |
| COOC(C)C | 73.6 |
| CCCCOO | 71.2 |
| COC(C)OC | 26.6 |
| COC[C@H](C)O | 21.3 |
| CC[C@H](O)OC | 15.2 |
| CC[C@H](O)CO | 12.3 |
| C[C@H](O)CCO | 11.8 |
| COC(C)(C)O | 11.2 |
| C[C@H](O)[C@H](C)O | 8.3 |
| CC(C)(O)CO | 7.9 |
| CCCC(O)O | 5.3 |
| CCC(C)(O)O | 0.0 |

C2H3N3S (±0.16 kcal/mol)

| isomer | enthalpy above the lowest of these (kcal/mol) |
| --- | --- |
| [N-]=[N+]=N/C=C/S | 2.3 |
| [N-]=[N+]=N/C=C\S | 0.0 |